# Proton affinities, calculated (isolated molecules, 298.15 K, machine-learned potential, ±0.5 kcal/mol)

## NCCC(=O)NCF

{"ion_formed": "[NH3+]CCC(=O)NCF", "atom": "N", "proton_affinity_kcal_per_mol": 225.1}

## NCCC(=O)NCO

{"ion_formed": "[NH3+]CCC(=O)NCO", "atom": "N", "proton_affinity_kcal_per_mol": 226.6}

## NCCC(=O)NCS

{"ion_formed": "[NH3+]CCC(=O)NCS", "atom": "N", "proton_affinity_kcal_per_mol": 227.4}
{"ion_formed": "NCCC(=[OH+])NCS", "atom": "O", "proton_affinity_kcal_per_mol": 222.5}